## Tautomeric equilibria, computed (gas phase, 298.15 K, ±1.5 to 4 kJ/mol)

tautomer A,tautomer B,ΔH (A to B) (kJ/mol),ΔG (A to B) (kJ/mol)
CCOc1cc(Cl)[nH]n1,CCOc1cc(Cl)n[nH]1,3.7,3.5
CCOc1cc(F)n[nH]1,CCOc1cc(F)[nH]n1,5.0,5.0
CCOc1cc2c(C=O)c(C)oc2cc1NC(=O)c1ncco1,CCOc1cc2c(C=O)c(C)oc2cc1N=C(O)c1ncco1,72.6,74.1
CCOc1cc[nH]n1,CCOc1ccn[nH]1,10.3,9.9
CCOc1ccc(C=O)cc1C(C)=O,C=C(O)c1cc(C=O)ccc1OCC,46.3,47.9
CCOc1ccc(NC(=O)OCc2cccnn2)nc1,CCOc1ccc(N=C(O)OCc2cccnn2)nc1,39.0,44.1
CCOc1ccc(NC(=O)OCc2cccnn2)nc1,CCOc1ccc(=NC(=O)OCc2cccnn2)[nH]c1,34.3,38.9
CCOc1cccc(C(=O)Nc2cccc(C(C)=O)c2)n1,C=C(O)c1cccc(NC(=O)c2cccc(OCC)n2)c1,55.3,57.6
CCOc1cccc(C(=O)Nc2cccc(C(C)=O)c2)n1,C=C(O)c1cccc(N=C(O)c2cccc(OCC)n2)c1,106.7,108.4
CCOc1cccc(C(=O)Nc2cccc(C(C)=O)c2)n1,CCOc1cccc(C(O)=Nc2cccc(C(C)=O)c2)n1,56.6,57.6